Molecules heated until they break, 1.5 ps at each temperature, computed:

| SMILES | first breaks at (K) | bonds broken | pieces |
| --- | --- | --- | --- |
| O=C(C1CCCCC1)C12CC3CC(C(=O)C4CCCCC4)(C1)CC(C(=O)C1CCCCC1)(C3)C2 | 3200 | 2 C–H | C31H45O3 and H |
| O=S(=O)(SC12CC(c3ccc([SiH3])cc3)(C1)C2)SC12CC(c3ccc([SiH3])cc3)(C1)C2 | 3200 | 6 C–C and 2 S–S | C9H11Si, C8H9Si, C3H4S, C2H2S and SO2 (sulfur dioxide) |
| O=C(O)C(=O)NC(=O)C(=O)O | 4000 | 2 C–C, C–N and C–O | CHO2, CHNO, 2 CO (carbon monoxide) and HO |
| C=CNC(=O)COC1CC12CC2 | 2500 | 2 C–C and C–O | C5H7O and C4H6NO |

---

| SMILES | first breaks at (K) | bonds broken | pieces |
| --- | --- | --- | --- |
| CC(C)(C)OC#Cc1ccc2c(c1)C1c3cc(C#COC(C)(C)C)ccc3C2(C#COC(C)(C)C)c2cc(C#COC(C)(C)C)ccc21 | 3200 | 4 C–H and 4 C–O | C28H13O4, 4 C4H8 and H |
| NC(=O)OC(=O)CC12CC3CC(C1)CC(CC(=O)OC(N)=O)(C3)C2 | 3200 | 3 C–C and C–O | C12H18, C2H2NO3, CH2NO and CO2 (carbon dioxide) |
| Cc1ccc(-c2ccc3c(c2)C2(c4ccc(C)cc4)c4ccccc4C3(c3ccc(C)cc3)c3cc(-c4ccc(C)cc4)ccc32)cc1 | none up to 4000 | none | C48H38 |
| O=C(C1CCCCC1)C1CC(C(=O)C2CCCCC2)CC(C(=O)C2CCCCC2)C1 | 3200 | 5 C–C and C–H | C11H15O2, C6H11, C6H10, C3H5, CO (carbon monoxide) and H |

---

SMILES                                                                  first breaks at (K)  bonds broken        pieces
O=CNC12CC(NC=O)(C1)C2                                                   none up to 4000      none                C7H10N2O2
CC(C)(C)OOC1COC(C(=O)/C=C/PF)COC(OOF)CO1                                2500                 2 C–C and O–O       C9H12F2O7P, C3H6O and CH3
Cc1cc2c(C)c(C)ccc2c(C)c1C                                               4000                 C–C and C–H         C14H16 and CH2
O=C(OS)C12CC3CC(C1)CC(C(=O)OS)(C3)C2                                    3200                 2 C–C, C–O and O–S  C11H14O, CO2, HSO and HS
B(OOC12CC3CC(OOBOC4CC4)(C1)CC(OOBOC1CC1)(C3)C2)OC1CC1                   1800                 B–O, C–C and O–O    C16H25B2O7, C3H5O and BHO
O=C(O)OOc1ccc2c(OOC(=O)O)cc(OOC(=O)O)c(OOC(=O)O)c2c1                    1000                 3 O–O               C11H5O7 and 3 CHO3
[N-]=[N+]=NBOC(=O)N(C(=O)OBN=[N+]=[N-])C(=O)OBN=[N+]=[N-]               2500                 B–O and C–N         C2H3B3N10O4 and CO2
CC(C)(C)C(C)(C)C1C(C(C)(C)C(C)(C)C)C(C(C)(C)C(C)(C)C)C1C(C)(C)C(C)(C)C  2500                 C–C                 C28H55 and C4H9